**Conformers, calculated (isolated molecules, atoms numbered as in the SMILES, hydrogens last, from a machine-learned potential, ±0.1 kcal/mol)**

C/N=C(\S)CCC#N:

conformer	shape	relative energy (kcal/mol)
1	N2-C3-S4-H12 -179°; N2-C3-C5-C6 1°; C3-C5-C6-C7 -180°	0.00
2	N2-C3-S4-H12 1°; N2-C3-C5-C6 2°; C3-C5-C6-C7 -180°	0.95
3	N2-C3-S4-H12 8°; N2-C3-C5-C6 16°; C3-C5-C6-C7 68°	1.36
4	N2-C3-S4-H12 176°; N2-C3-C5-C6 -98°; C3-C5-C6-C7 -74°	1.58
5	N2-C3-S4-H12 -177°; N2-C3-C5-C6 -100°; C3-C5-C6-C7 -179°	1.75

C/N=C(/S)CCCO:

conformer	shape	relative energy (kcal/mol)
1	N2-C3-S4-H12 -7°; N2-C3-C5-C6 74°; C3-C5-C6-C7 53°; C5-C6-C7-O8 59°; C6-C7-O8-H19 -90°	0.00
2	N2-C3-S4-H12 -1°; N2-C3-C5-C6 -116°; C3-C5-C6-C7 59°; C5-C6-C7-O8 61°; C6-C7-O8-H19 -180°	0.29
3	N2-C3-S4-H12 3°; N2-C3-C5-C6 -80°; C3-C5-C6-C7 178°; C5-C6-C7-O8 -62°; C6-C7-O8-H19 180°	0.63
4	N2-C3-S4-H12 3°; N2-C3-C5-C6 -77°; C3-C5-C6-C7 -65°; C5-C6-C7-O8 76°; C6-C7-O8-H19 -79°	0.67

C/N=C(\S)CCCO:

conformer	shape	relative energy (kcal/mol)
1	N2-C3-S4-H12 180°; N2-C3-C5-C6 -93°; C3-C5-C6-C7 50°; C5-C6-C7-O8 50°; C6-C7-O8-H19 -75°; hydrogen bond O8-H···N2 2.14 Å	0.00
2	N2-C3-S4-H12 -179°; N2-C3-C5-C6 -94°; C3-C5-C6-C7 78°; C5-C6-C7-O8 -67°; C6-C7-O8-H19 62°; hydrogen bond O8-H···N2 2.08 Å	1.59
3	N2-C3-S4-H12 -173°; N2-C3-C5-C6 88°; C3-C5-C6-C7 62°; C5-C6-C7-O8 55°; C6-C7-O8-H19 173°	2.02
4	N2-C3-S4-H12 -180°; N2-C3-C5-C6 -110°; C3-C5-C6-C7 59°; C5-C6-C7-O8 176°; C6-C7-O8-H19 178°	3.17
5	N2-C3-S4-H12 -180°; N2-C3-C5-C6 -104°; C3-C5-C6-C7 179°; C5-C6-C7-O8 178°; C6-C7-O8-H19 64°	3.69

C/N=C(/S)CCc1ccccc1:

conformer	shape	relative energy (kcal/mol)
1	N2-C3-S4-H16 -3°; N2-C3-C5-C6 97°; C3-C5-C6-C7 -62°; C5-C6-C7-C8 -85°	0.00
2	N2-C3-S4-H16 -1°; N2-C3-C5-C6 104°; C3-C5-C6-C7 -65°; C5-C6-C7-C8 86°	0.31
3	N2-C3-S4-H16 -176°; N2-C3-C5-C6 -103°; C3-C5-C6-C7 64°; C5-C6-C7-C8 89°	1.30
4	N2-C3-S4-H16 4°; N2-C3-C5-C6 -91°; C3-C5-C6-C7 177°; C5-C6-C7-C8 -92°	1.46
5	N2-C3-S4-H16 1°; N2-C3-C5-C6 -73°; C3-C5-C6-C7 -60°; C5-C6-C7-C8 -83°	1.51